Calculated isomers (isolated molecules, 298.15 K)

C9H9N3 (±0.2 kcal/mol)

isomer	enthalpy above the lowest of these (kcal/mol)
N#CC[C@H]1N[C@@H]1c1ccncc1	0.0
N#CC[C@H]1N[C@H]1c1ccncc1	0.0

C4H2ClFN2OS (±0.2 kcal/mol)

isomer	enthalpy above the lowest of these (kcal/mol)
O/N=C\c1nsc(F)c1Cl	1.4
O/N=C/c1nsc(F)c1Cl	0.0

C11H9F3O (±0.2 kcal/mol)

isomer	enthalpy above the lowest of these (kcal/mol)
CC(=O)/C=C\c1cccc(C(F)(F)F)c1	5.1
CC(=O)/C=C/c1cccc(C(F)(F)F)c1	0.0

C16H24N2 (±0.3 kcal/mol)

isomer	enthalpy above the lowest of these (kcal/mol)
CN(Cc1ccccc1)[C@H]1CN[C@@H]2CCCC[C@H]21	4.0
CN(Cc1ccccc1)[C@H]1CN[C@H]2CCCC[C@H]12	0.8
CN(Cc1ccccc1)[C@H]1CN[C@@H]2CCCC[C@@H]21	0.3
CN(Cc1ccccc1)[C@H]1CN[C@H]2CCCC[C@@H]12	0.0

C8H16OS (±0.2 kcal/mol)

isomer	enthalpy above the lowest of these (kcal/mol)
CC[C@H]1CCC[C@@H](SC)O1	0.7
CC[C@H]1CCC[C@H](SC)O1	0.0

C12H14O3 (±0.2 kcal/mol)

isomer	enthalpy above the lowest of these (kcal/mol)
CO[C@H]1C[C@@H](Cc2ccccc2)OC1=O	0.1
CO[C@H]1C[C@H](Cc2ccccc2)OC1=O	0.0

C6H5BF3NO3 (±0.6 kcal/mol)

isomer	enthalpy above the lowest of these (kcal/mol)
OB(O)c1ccncc1OC(F)(F)F	7.9
OB(O)c1ccc(OC(F)(F)F)cn1	6.5
OB(O)c1cnccc1OC(F)(F)F	5.8
OB(O)c1cccnc1OC(F)(F)F	0.0

C14H13F3S (±0.3 kcal/mol)

isomer	enthalpy above the lowest of these (kcal/mol)
CS[C@@H]1C=C[C@H](c2ccc(C(F)(F)F)cc2)C=C1	0.4
CS[C@@H]1C=C[C@@H](c2ccc(C(F)(F)F)cc2)C=C1	0.0